## Conformers of C=C(/C=C\COC)c1ccco1, computed (gas phase, atoms numbered as in the SMILES, hydrogens last, ±0.1 kcal/mol)

{"conformer": "1", "shape": "C1-C2-C3-C4 -48°; C3-C4-C5-O6 -135°; C4-C5-O6-C7 71°; C1-C2-C8-C9 173°", "delta_e_kcal_per_mol": 0.00}
{"conformer": "2", "shape": "C1-C2-C3-C4 -44°; C3-C4-C5-O6 -143°; C4-C5-O6-C7 -178°; C1-C2-C8-C9 173°", "delta_e_kcal_per_mol": 0.01}
{"conformer": "3", "shape": "C1-C2-C3-C4 -128°; C3-C4-C5-O6 -120°; C4-C5-O6-C7 -180°; C1-C2-C8-C9 -172°", "delta_e_kcal_per_mol": 0.55}
{"conformer": "4", "shape": "C1-C2-C3-C4 -66°; C3-C4-C5-O6 128°; C4-C5-O6-C7 -72°; C1-C2-C8-C9 174°", "delta_e_kcal_per_mol": 1.00}